Reaction enthalpies from bond strengths, calculated (isolated molecules, 298.15 K, bond dissociation enthalpies in kJ/mol, ±2 kJ/mol):

FC(F)(F)C(Cl)CBr + OO (hydrogen peroxide) -> OC(Cl)CBr + OC(F)(F)F; broken C-C in FC(F)(F)C(Cl)CBr 375.3, O-O in OO (hydrogen peroxide) 209.5; formed C-O in OC(Cl)CBr 392.4, C-O in OC(F)(F)F 479.6; ΔH 584.8 - 872.0 = -287.2 kJ/mol